# Computed tautomeric equilibria (isolated molecules, 298.15 K, ±3 kJ/mol)

tautomer A,tautomer B,ΔH (A to B) (kJ/mol),ΔG (A to B) (kJ/mol)
COC(=O)CNC(=O)C(N)C(F)(F)F,COC(O)=CN=C(O)C(N)C(F)(F)F,151,152
COC(=O)CNC(=O)C(N)C(F)(F)F,COC(=O)CNC(O)C(=N)C(F)(F)F,111,113
COC(=O)CNC(=O)C(N)C(F)(F)F,COC(O)=CNC(O)=C(N)C(F)(F)F,190,189
COC(=O)CNC(=O)C(N)C(F)(F)F,COC(=O)CNC(O)=C(N)C(F)(F)F,96,99